# Electron affinities of radicals (calculated, gas phase, 298.15 K, ±0.6 kcal/mol)

radical: anion; electron affinity (kcal/mol)
[CH2]C(=O)OCC(=O)CN[N+](=O)[O-]: [CH2-]C(=O)OCC(=O)CN[N+](=O)[O-]; 62.8
CC(=O)O[CH]C(=O)CN[N+](=O)[O-]: CC(=O)O[CH-]C(=O)CN[N+](=O)[O-]; 63.2
CC(=O)OCC(=O)[CH]N[N+](=O)[O-]: CC(=O)OCC(=O)[CH-]N[N+](=O)[O-]; 58.4
[CH2]C(=O)OCC(=O)CO: [CH2-]C(=O)OCC(=O)CO; 54.1
CC(=O)O[CH]C(=O)CO: CC(=O)O[CH-]C(=O)CO; 52.3
CC(=O)OCC(=O)[CH]O: CC(=O)OCC(=O)[CH-]O; 41.4
CC(=O)OCC(=O)C[O]: CC(=O)OCC(=O)C[O-]; 59.4
[CH2]C(=O)OCC(=O)COC(F)(F)F: [CH2-]C(=O)OCC(=O)COC(F)(F)F; 56.6
CC(=O)O[CH]C(=O)COC(F)(F)F: CC(=O)O[CH-]C(=O)COC(F)(F)F; 54.9
CC(=O)OCC(=O)[CH]OC(F)(F)F: CC(=O)OCC(=O)[CH-]OC(F)(F)F; 55.4
[CH2]C(=O)OCC(=O)COS(C)(=O)=O: [CH2-]C(=O)OCC(=O)COS(C)(=O)=O; 62.2
CC(=O)O[CH]C(=O)COS(C)(=O)=O: CC(=O)O[CH-]C(=O)COS(C)(=O)=O; 62.5
CC(=O)OCC(=O)[CH]OS(C)(=O)=O: CC(=O)OCC(=O)[CH-]OS(C)(=O)=O; 64.7
[CH2]S(=O)(=O)OCC(=O)COC(C)=O: [CH2-]S(=O)(=O)OCC(=O)COC(C)=O; 67.3